# Conformers of Cc1cc(S)ccc1C(C)C, calculated (isolated molecules, atoms numbered as in the SMILES, hydrogens last, ±0.1 kcal/mol)

| conformer | shape | relative energy (kcal/mol) |
| --- | --- | --- |
| 1 | C3-C4-S5-H16 -179°; C7-C8-C9-C10 66° | 0.00 |
| 2 | C3-C4-S5-H16 3°; C7-C8-C9-C10 64° | 0.03 |
| 3 | C3-C4-S5-H16 177°; C7-C8-C9-C10 126° | 2.07 |
| 4 | C3-C4-S5-H16 0°; C7-C8-C9-C10 -126° | 2.10 |